Reaction enthalpies from bond strengths (calculated, gas phase, 298.15 K, bond dissociation enthalpies in kcal/mol, ±0.6 kcal/mol)

O=Cc1ccc(Cc2ccccc2)s1 + methane (C) -> CC(=O)c1ccc(Cc2ccccc2)s1 + hydrogen ([H][H]); broken C-H in O=Cc1ccc(Cc2ccccc2)s1 90.2, C-H in methane (C) 104.7; formed C-C in CC(=O)c1ccc(Cc2ccccc2)s1 84.8, H-H in hydrogen ([H][H]) 104.1; ΔH 194.9 - 188.9 = 6.0 kcal/mol